**Bond strengths (calculated, gas phase, 298.15 K, some bonds left out, from a machine-learned potential, ±0.5 kcal/mol)**

CCC(N)C(=O)OC[N+](=O)[O-]:

| bond | radicals formed | bond dissociation enthalpy (kcal/mol) |
| --- | --- | --- |
| C-N | [CH2]OC(=O)C(N)CC + O=[N+][O-] | 59.2 |
| C-C | [CH2]C + N[CH]C(=O)OC[N+](=O)[O-] | 69.2 |
| C-H | CC[C](N)C(=O)OC[N+](=O)[O-] + [H] | 78.0 |
| C-N | CC[CH]C(=O)OC[N+](=O)[O-] + [NH2] | 80.2 |
| C-C | [CH3] + [CH2]C(N)C(=O)OC[N+](=O)[O-] | 90.9 |
| C-C | CC[CH]N + O=[C]OC[N+](=O)[O-] | 91.1 |
| C-O | CCC(N)[C]=O + [O]C[N+](=O)[O-] | 98.8 |
| C-H | CCC(N)C(=O)O[CH][N+](=O)[O-] + [H] | 99.5 |
| C-H | C[CH]C(N)C(=O)OC[N+](=O)[O-] + [H] | 99.9 |
| N-H | CCC([NH])C(=O)OC[N+](=O)[O-] + [H] | 101.5 |
| C-H | [CH2]CC(N)C(=O)OC[N+](=O)[O-] + [H] | 101.6 |

CN(C)COS(C)(=O)=O:

| bond | radicals formed | bond dissociation enthalpy (kcal/mol) |
| --- | --- | --- |
| C-S | CN(C)CO[S](=O)=O + [CH3] | 77.8 |
| O-S | CN(C)C[O] + C[S](=O)=O | 81.8 |
| C-N | [CH3] + C[N]COS(C)(=O)=O | 83.3 |
| C-O | [CH2]N(C)C + CS([O])(=O)=O | 84.8 |
| C-N | C[N]C + [CH2]OS(C)(=O)=O | 85.4 |
| C-H | [CH2]N(C)COS(C)(=O)=O + [H] | 94.4 |
| C-H | CN(C)[CH]OS(C)(=O)=O + [H] | 95.8 |
| C-H | [CH2]S(=O)(=O)OCN(C)C + [H] | 104.3 |

CS(=O)(=O)c1cc(C(F)(F)F)c(C=O)o1:

| bond | radicals formed | bond dissociation enthalpy (kcal/mol) |
| --- | --- | --- |
| C-S | [CH3] + O=Cc1oc([S](=O)=O)cc1C(F)(F)F | 74.3 |
| C-S | C[S](=O)=O + O=Cc1o[c]cc1C(F)(F)F | 84.1 |
| C-H | CS(=O)(=O)c1cc(C(F)(F)F)c([C]=O)o1 + [H] | 92.2 |
| C-C | CS(=O)(=O)c1cc(C(F)(F)F)[c]o1 + [CH]=O | 103.2 |
| C-H | [CH2]S(=O)(=O)c1cc(C(F)(F)F)c(C=O)o1 + [H] | 104.6 |
| C-C | CS(=O)(=O)c1c[c]c(C=O)o1 + F[C](F)F | 113.5 |
| C-F | CS(=O)(=O)c1cc([C](F)F)c(C=O)o1 + [F] | 116.6 |
| C-H | CS(=O)(=O)c1[c]c(C(F)(F)F)c(C=O)o1 + [H] | 123.4 |

[C-]#[N+]CC#C:

| bond | radicals formed | bond dissociation enthalpy (kcal/mol) |
| --- | --- | --- |
| C-H | [C-]#[N+][CH]C#C + [H] | 84.2 |
| C-C | [C-]#[N+][CH2] + [C]#C | 114.3 |
| C-H | [C]#CC[N+]#[C-] + [H] | 134.2 |

CC(=S)c1ccc(Cl)cc1:

| bond | radicals formed | bond dissociation enthalpy (kcal/mol) |
| --- | --- | --- |
| C-C | [CH3] + S=[C]c1ccc(Cl)cc1 | 83.6 |
| C-H | [CH2]C(=S)c1ccc(Cl)cc1 + [H] | 85.0 |
| C-Cl | CC(=S)c1cc[c]cc1 + [Cl] | 97.1 |
| C-C | C[C]=S + Clc1cc[c]cc1 | 99.7 |
| C-H | CC(=S)c1[c]cc(Cl)cc1 + [H] | 111.6 |
| C-H | CC(=S)c1c[c]c(Cl)cc1 + [H] | 114.4 |

O=CC1CN1c1ccc(Cl)cc1:

| bond | radicals formed | bond dissociation enthalpy (kcal/mol) |
| --- | --- | --- |
| C-C | [CH]=O + Clc1ccc(N2[CH]C2)cc1 | 89.6 |
| C-H | O=[C]C1CN1c1ccc(Cl)cc1 + [H] | 91.4 |
| C-N | O=CC1C[N]1 + Clc1cc[c]cc1 | 96.1 |
| C-Cl | O=CC1CN1c1cc[c]cc1 + [Cl] | 97.2 |
| C-H | O=C[C]1CN1c1ccc(Cl)cc1 + [H] | 98.8 |
| C-H | O=CC1[CH]N1c1ccc(Cl)cc1 + [H] | 104.5 |
| C-H | O=CC1CN1c1[c]cc(Cl)cc1 + [H] | 114.2 |
| C-H | O=CC1CN1c1c[c]c(Cl)cc1 + [H] | 114.5 |